(LiI)8 clusters (±0.05 eV), computed:

{"isomer": "A", "shape": "compact", "neighbours per atom": "3.2", "relative energy (eV)": "0.0"}
{"isomer": "B", "shape": "compact", "neighbours per atom": "3.0", "relative energy (eV)": "0.0"}
{"isomer": "C", "shape": "compact", "neighbours per atom": "3.2", "relative energy (eV)": "0.2"}
{"isomer": "D", "shape": "compact", "neighbours per atom": "3.0", "relative energy (eV)": "0.3"}

Isomer A (Å):
I 2.230 -0.570 -2.793
Li -0.288 -1.255 -2.077
Li 2.778 1.712 -1.499
I 0.116 -1.963 0.745
Li -1.858 0.035 0.854
I -0.966 2.257 2.113
I -2.171 -3.141 -2.727
Li 1.569 2.615 1.315
I -1.975 0.989 -1.922
Li -3.645 -1.133 -1.747
I 1.412 3.966 -1.055
I 3.644 0.965 0.981
Li -2.151 -3.195 -0.066
Li 2.467 -1.095 -0.192
I -4.079 -1.576 0.840
Li -0.969 2.983 -0.450

Neighbours:
I: 6 with 3 Li, 2 with 4 Li
Li: 6 with 3 I, 2 with 4 I

Isomer B (Å):
I 2.309 -0.667 -2.573
Li -0.278 -1.021 -3.046
Li 2.768 1.697 -1.405
I 0.628 -2.569 1.487
Li -1.385 -0.807 1.799
I -1.184 1.836 1.827
I -1.486 -3.385 -2.693
Li 1.299 2.611 1.218
I -2.222 0.813 -2.710
Li -3.161 -1.489 -1.732
I 1.082 3.748 -1.233
I 3.473 1.079 1.133
Li -1.388 -3.438 -0.036
Li 2.335 -1.106 0.082
I -3.547 -2.060 0.837
Li -1.157 2.339 -0.820

Neighbours:
I: 8 with 3 Li
Li: 8 with 3 I

Isomer C (Å):
atom,x,y,z
I,-2.126,0.092,3.650
Li,1.912,-2.005,-0.021
Li,-2.589,1.958,1.786
Li,-1.680,0.786,-1.207
I,-4.159,0.851,-0.088
Li,1.885,0.163,-3.219
I,-0.239,2.396,0.508
I,2.686,-0.424,1.939
Li,-0.277,-2.087,-2.558
Li,2.437,1.643,0.215
Li,0.054,0.058,2.046
I,-0.927,-2.035,0.116
I,2.328,-2.497,-2.579
I,-0.822,0.229,-3.667
I,3.386,1.966,-2.143
Li,-3.105,-1.035,1.450

Neighbours:
I: 5 with 3 Li, 1 with 4 Li, 1 with 5 Li, 1 with 2 Li
Li: 6 with 3 I, 2 with 4 I


(Na2O)3 clusters (machine-learned potential, ±0.05 eV):

isomer,shape,neighbours per atom,relative energy (eV)
A,flattened,2.9,0.0
B,long,2.2,0.1
C,flattened,2.4,0.2
D,flattened,2.4,0.2
E,long,2.4,0.4

Isomer A (Å):
9
Na6O3
Na     -1.675     -1.774     -1.024
O       1.446     -0.168      1.371
O      -1.606     -1.394      1.261
Na     -0.370      0.366      0.170
Na      2.141     -0.211     -0.706
Na     -0.067     -0.546      2.773
Na      0.592     -2.064      0.542
Na     -3.330     -1.960      2.178
O       0.257     -1.065     -1.434

Neighbours:
Na: 3 with 2 O, 2 with 3 O, 1 with 1 O
O: 2 with 4 Na, 1 with 5 Na

Isomer B (Å):
9
Na6O3
Na      3.630      3.426      0.163
Na      0.408      1.227     -0.170
Na      2.325     -0.219      0.797
O       0.304     -0.854      0.386
O       2.418      1.845      0.236
Na     -1.097     -1.885      1.663
Na     -2.950     -5.188      0.619
Na     -0.410     -2.548     -0.744
O      -1.784     -3.573      0.538

Neighbours:
Na: 4 with 2 O, 2 with 1 O
O: 2 with 3 Na, 1 with 4 Na

Isomer C (Å):
9
Na6O3
Na     -1.973      0.242     -2.142
Na     -0.179      0.012      0.024
Na      3.605      0.109      1.054
Na     -3.247     -2.304      0.583
O       1.877      0.646      0.217
Na     -2.539      1.547      0.182
O      -2.409     -0.635     -0.158
O      -1.021      1.912     -1.252
Na      1.039      2.270     -0.919

Neighbours:
Na: 3 with 2 O, 2 with 1 O, 1 with 3 O
O: 2 with 4 Na, 1 with 3 Na


(SnO)6 clusters (±0.5 kcal/mol):

isomer: A, B, C, D, E
shape: compact, compact, compact, compact, round
neighbours per atom: 3.0, 3.0, 3.2, 3.0, 3.0
relative energy (kcal/mol): 0, 6, 11, 21, 22

Isomer A (Å):
Sn (-0.65, 2.10, -0.65); O (0.94, -1.66, -0.08); Sn (-0.72, -1.33, 1.14); Sn (-0.02, -2.80, -1.64); O (1.00, 1.22, -1.58); O (-1.43, 0.50, 0.44); Sn (-2.85, -0.23, -1.02); O (-1.66, -1.92, -0.71); O (0.77, -1.21, -2.73); O (-1.60, 0.94, -2.21); Sn (2.18, -0.47, -1.26); Sn (0.06, 0.62, -3.43)

Neighbours:
O: 6 with 3 Sn
Sn: 6 with 3 O

Isomer B (Å):
Sn (-0.10, -1.13, 2.01); Sn (-1.73, 0.75, -0.21); Sn (-0.27, -1.96, -1.21); O (-1.54, -1.24, 0.22); Sn (1.48, 1.79, 1.65); O (1.09, -1.79, 0.33); O (2.28, 0.99, -0.23); Sn (2.94, -0.92, 0.65); O (-0.17, 0.19, -1.65); O (-0.37, 0.91, 1.33); O (1.96, -0.10, 2.24); Sn (1.49, 1.22, -2.05)

Neighbours:
O: 6 with 3 Sn
Sn: 4 with 3 O, 1 with 4 O, 1 with 2 O

Isomer C (Å):
atom,x,y,z
Sn,-0.480,1.404,0.621
O,0.254,0.270,-1.391
Sn,-1.764,0.044,-2.132
O,-0.687,-0.475,1.569
Sn,2.326,0.279,-0.773
O,-1.476,-1.857,-1.097
O,-2.359,0.545,-0.261
Sn,0.479,-2.089,-1.655
O,1.630,0.776,1.065
Sn,1.268,-1.081,1.955
Sn,-2.409,-1.295,0.732
O,1.676,-1.674,-0.048

Neighbours:
O: 5 with 3 Sn, 1 with 4 Sn
Sn: 5 with 3 O, 1 with 4 O


ZnCl2 clusters by size (errors not measured):

| units | shape | neighbours per atom | binding energy per unit, from single units (eV) |
| --- | --- | --- | --- |
| 2 | flat | 2.0 | 0.48 |
| 3 | long | 2.2 | 0.72 |
| 4 | long | 2.3 | 0.84 |
| 5 | long | 2.4 | 0.91 |